Deprotonation enthalpies of CC(=O)ON1CCC(C(C)=O)CC1 (calculated, gas phase, 298.15 K, ±2 kJ/mol)

ion formed: atom | deprotonation enthalpy (kJ/mol)
[CH2-]C(=O)C1CCN(OC(C)=O)CC1: C | 1505.8
CC(=O)ON1CC[C-](C(C)=O)CC1: C | 1513.0
[CH2-]C(=O)ON1CCC(C(C)=O)CC1: C | 1538.3